Reaction thermochemistry (computed, gas phase, 298.15 K, ±0.03 eV)

| reaction | type | reaction enthalpy (eV) | Gibbs energy of reaction (eV) |
| --- | --- | --- | --- |
| C1CC2ONCC2N1 + chlorine, ClCl → ClC1NOC2CCNC12 + hydrogen chloride, Cl | chlorination of a saturated carbon | -1.352 | -1.318 |
| C1CC2ONCC2N1 + chlorine, ClCl → ClC1CC2ONCC2N1 + hydrogen chloride, Cl | chlorination of a saturated carbon | -1.524 | -1.511 |